Heats of reaction, computed (isolated molecules, 298.15 K, ±3 kJ/mol)

{"reaction": "O=[N+]([O-])c1cncc(C(F)(F)F)c1 + 3 hydrogen ([H][H]) -> Nc1cncc(C(F)(F)F)c1 + 2 water (O)", "type": "reduction of the nitro group with hydrogen", "heat_of_reaction_kj_per_mol": -476}
{"reaction": "O=[N+]([O-])c1cncc(C(F)(F)F)c1 + chlorine (ClCl) -> O=[N+]([O-])c1cncc(C(F)(F)F)c1Cl + hydrogen chloride (Cl)", "type": "chlorination of the aromatic ring", "heat_of_reaction_kj_per_mol": -83}